Computed bonds broken and formed (isolated molecules, 298.15 K, bond dissociation enthalpies in kcal/mol, ±0.5 kcal/mol)

CCC#CCCC + S (hydrogen sulfide) → CCCC#CCS + C (methane)
Broken: C-C in CCC#CCCC 78.2, S-H in S (hydrogen sulfide) 90.9
Formed: C-S in CCCC#CCS 61.6, C-H in C (methane) 104.7
ΔH = 169.1 - 166.3 = 2.8 kcal/mol

CC(=O)OCOC(=O)Cc1ccccc1 + Cl (hydrogen chloride) → ClCc1ccccc1 (chloromethylbenzene) + CC(=O)OCOC=O
Broken: C-C in CC(=O)OCOC(=O)Cc1ccccc1 82.5, Cl-H in Cl (hydrogen chloride) 103.0
Formed: C-Cl in ClCc1ccccc1 (chloromethylbenzene) 71.6, C-H in CC(=O)OCOC=O 98.9
ΔH = 185.5 - 170.5 = 15.0 kcal/mol

CSC1CCN(C(C)=O)C(=O)C1 + ClCl (chlorine) → CC(=O)N1CCC(SCCl)CC1=O + Cl (hydrogen chloride)
Broken: C-H in CSC1CCN(C(C)=O)C(=O)C1 93.9, Cl-Cl in ClCl (chlorine) 57.8
Formed: C-Cl in CC(=O)N1CCC(SCCl)CC1=O 75.6, H-Cl in Cl (hydrogen chloride) 103.0
ΔH = 151.7 - 178.6 = -26.9 kcal/mol

CC(=O)CC#CCS + Cl (hydrogen chloride) → CC(=O)C(Cl)C#CCS + [H][H] (hydrogen)
Broken: C-H in CC(=O)CC#CCS 83.2, Cl-H in Cl (hydrogen chloride) 103.0
Formed: C-Cl in CC(=O)C(Cl)C#CCS 62.8, H-H in [H][H] (hydrogen) 104.1
ΔH = 186.2 - 166.9 = 19.3 kcal/mol